Bonds broken and formed, computed (gas phase, 298.15 K, bond dissociation enthalpies in kcal/mol, ±0.5 kcal/mol):

Fc1nccc(S)n1 + CCl (chloromethane) -> C (methane) + Fc1nc(S)cc(Cl)n1: ΔH -5.5 kcal/mol
  broken: H-C in Fc1nccc(S)n1 108.6, C-Cl in CCl (chloromethane) 83.6
  formed: H-C in C (methane) 104.7, C-Cl in Fc1nc(S)cc(Cl)n1 93.0